Calculated positions (Å) and forces (meV/Å, ±9), distorted molecules. Atoms in the order of the SMILES, hydrogens last

# C[Si](C)(C)[C@@H]1C[C@@H]1/C=C/OC(F)(F)F

Energy above the relaxed shape: 11708 meV

{"atoms": ["C", "Si", "C", "C", "C", "C", "C", "C", "C", "O", "C", "F", "F", "F", "H", "H", "H", "H", "H", "H", "H", "H", "H", "H", "H", "H", "H", "H", "H"],
 "positions": [[0.997, -1.706, 1.101], [1.499, -0.736, -0.779], [2.4, 0.65, -0.372], [2.429, -1.893, -1.493], [-0.299, -0.499, -1.615], [-0.47, 0.658, -2.257], [-1.22, 0.333, -1.224], [-1.076, 1.164, 0.081], [-2.189, 1.084, 0.942], [-1.923, 1.917, 2.057], [-2.471, 1.549, 3.006], [-2.202, 0.448, 3.695], [-4.013, 1.406, 3.088], [-2.306, 2.391, 3.999], [0.365, -2.627, 0.878], [0.417, -1.051, 1.758], [2.052, -1.798, 1.702], [3.317, 0.57, -0.096], [1.928, 1.559, 0.254], [2.653, 0.91, -1.24], [1.987, -3.129, -1.795], [2.675, -1.669, -2.668], [3.346, -2.309, -1.114], [-0.658, -1.646, -2.002], [0.215, 1.569, -2.072], [-1.04, 0.515, -3.255], [-2.19, -0.066, -1.402], [-0.39, 1.589, 0.373], [-3.108, 0.752, 0.846]],
 "forces": [[1855.0, 901.0, -971.0], [-8103.0, -1712.0, 6141.0], [-5814.0, 3886.0, 5782.0], [2946.0, -8152.0, -7971.0], [9523.0, -13634.0, 906.0], [1719.0, 7470.0, -11182.0], [-8706.0, 4394.0, 10235.0], [-17337.0, -10226.0, -4391.0], [8697.0, 2932.0, -2734.0], [3099.0, 1699.0, -9058.0], [-8140.0, -2217.0, 14052.0], [1206.0, -2852.0, -1793.0], [2408.0, 483.0, -2021.0], [295.0, 2987.0, 705.0], [1340.0, 829.0, 594.0], [-135.0, 13.0, -248.0], [-2528.0, -574.0, -1551.0], [5662.0, -1438.0, 3093.0], [927.0, -2145.0, -1699.0], [1292.0, 3554.0, -7611.0], [318.0, 3765.0, 1202.0], [-279.0, -89.0, 2559.0], [588.0, 709.0, 618.0], [1111.0, 3421.0, 617.0], [-877.0, -1678.0, -1089.0], [1451.0, 1310.0, 1251.0], [-1017.0, 477.0, 254.0], [12652.0, 7578.0, 4710.0], [-4154.0, -1692.0, -400.0]]}

# C#CCOCOCc1ccc([N+](=O)[O-])cc1

Energy above the relaxed shape: 2417 meV

{"atoms": ["C", "C", "C", "O", "C", "O", "C", "C", "C", "C", "C", "N", "O", "O", "C", "C", "H", "H", "H", "H", "H", "H", "H", "H", "H", "H", "H"],
 "positions": [[4.95, -1.443, -2.131], [4.437, -0.869, -1.144], [3.801, -0.123, -0.094], [2.462, 0.462, -0.451], [1.532, -0.572, -0.73], [1.146, -1.261, 0.33], [0.498, -0.52, 1.304], [-0.826, -0.071, 0.946], [-1.836, -0.956, 0.47], [-3.016, -0.637, 0.082], [-3.361, 0.803, 0.139], [-4.698, 1.187, -0.284], [-4.995, 2.414, -0.332], [-5.482, 0.493, -0.782], [-2.407, 1.745, 0.554], [-1.188, 1.35, 1.011], [5.379, -1.957, -2.88], [4.389, 0.595, 0.27], [3.627, -0.839, 0.713], [1.932, -1.227, -1.464], [0.739, 0.106, -1.178], [1.045, 0.283, 1.671], [0.375, -1.133, 2.25], [-1.614, -1.983, 0.359], [-3.818, -1.144, -0.387], [-2.72, 2.849, 0.562], [-0.446, 2.021, 1.259]],
 "forces": [[-2828.0, 3163.0, 5343.0], [1822.0, -1769.0, -4278.0], [-3919.0, -2602.0, -484.0], [2503.0, -900.0, 518.0], [-472.0, 3830.0, -2266.0], [-203.0, -2086.0, 1601.0], [-562.0, -1814.0, 2532.0], [-3434.0, 2997.0, -961.0], [5057.0, -1592.0, 1460.0], [-5421.0, 6371.0, -1318.0], [1395.0, -2087.0, 566.0], [1031.0, 6098.0, -463.0], [1867.0, 112.0, 1526.0], [-2205.0, -5717.0, -1266.0], [-3081.0, 2074.0, -224.0], [677.0, -4626.0, -861.0], [1171.0, -1389.0, -2042.0], [2041.0, 3126.0, 1152.0], [-95.0, 110.0, 182.0], [236.0, -778.0, -560.0], [240.0, -1253.0, 330.0], [1408.0, 1673.0, 128.0], [329.0, -28.0, -1254.0], [789.0, -1047.0, 132.0], [-197.0, -1437.0, -63.0], [538.0, -1862.0, -81.0], [1312.0, 1433.0, 653.0]]}

# C=C[C@@H](S/C=C/c1ccc(N)cc1)[N+](=O)[O-]

Energy above the relaxed shape: 777 meV

{"atoms": ["C", "C", "C", "S", "C", "C", "C", "C", "C", "C", "N", "C", "C", "N", "O", "O", "H", "H", "H", "H", "H", "H", "H", "H", "H", "H", "H", "H"],
 "positions": [[-1.168, -3.011, -3.239], [-0.359, -2.665, -2.202], [1.113, -2.713, -2.351], [1.944, -1.082, -2.166], [1.169, -0.475, -0.762], [0.659, 0.755, -0.702], [0.12, 1.419, 0.503], [-0.576, 2.661, 0.309], [-1.091, 3.309, 1.371], [-0.941, 2.783, 2.725], [-1.554, 3.438, 3.814], [-0.259, 1.64, 2.921], [0.293, 0.921, 1.778], [1.74, -3.667, -1.403], [2.533, -4.427, -1.754], [1.325, -3.599, -0.213], [-0.741, -3.351, -4.186], [-2.22, -2.926, -3.125], [-0.754, -2.321, -1.322], [1.462, -3.083, -3.356], [1.273, -1.077, 0.182], [0.583, 1.249, -1.625], [-0.688, 3.047, -0.652], [-1.651, 4.227, 1.255], [-1.108, 3.265, 4.693], [-1.7, 4.432, 3.659], [-0.138, 1.228, 3.858], [0.842, 0.036, 1.948]],
 "forces": [[1709.0, 290.0, 848.0], [-76.0, -1152.0, -3299.0], [867.0, 263.0, -1471.0], [40.0, -594.0, -703.0], [240.0, -737.0, 2305.0], [-410.0, -337.0, 1003.0], [172.0, 411.0, -922.0], [910.0, -1910.0, 1173.0], [-526.0, 199.0, 2504.0], [-1037.0, 1932.0, -1054.0], [-81.0, 440.0, -935.0], [1324.0, -1760.0, -3389.0], [-1309.0, 2022.0, 1304.0], [-3618.0, 2268.0, 3941.0], [3421.0, -2909.0, -2078.0], [210.0, 311.0, -1200.0], [-289.0, 89.0, 326.0], [-670.0, -28.0, -99.0], [-769.0, 733.0, 2065.0], [-580.0, 427.0, 927.0], [-152.0, 447.0, -1138.0], [-161.0, 980.0, -1010.0], [-143.0, 525.0, -1467.0], [32.0, 52.0, -58.0], [124.0, -25.0, 225.0], [72.0, -412.0, 130.0], [240.0, -722.0, 1896.0], [461.0, -800.0, 173.0]]}

# CP(C)/C=C(\O)C[S@@](C)=O

Energy above the relaxed shape: 4736 meV

{"atoms": ["C", "P", "C", "C", "C", "O", "C", "S", "C", "O", "H", "H", "H", "H", "H", "H", "H", "H", "H", "H", "H", "H", "H"],
 "positions": [[2.81, -0.885, -0.084], [1.705, 0.082, 1.054], [1.891, -1.077, 2.547], [0.125, -0.501, 0.667], [-0.458, -0.124, -0.764], [0.284, 0.53, -1.539], [-1.841, -0.546, -1.099], [-2.646, 0.908, -1.79], [-2.461, 2.033, -0.319], [-1.819, 1.485, -2.71], [2.518, -1.871, 0.013], [2.81, -0.42, -0.986], [3.828, -0.828, 0.313], [2.848, -1.024, 2.814], [1.629, -1.991, 2.376], [1.117, -0.599, 3.45], [-0.547, -0.928, 1.234], [-0.177, 0.976, -2.255], [-1.747, -1.137, -2.08], [-2.337, -0.906, -0.312], [-1.424, 2.207, -0.011], [-2.88, 2.83, -0.463], [-2.986, 1.631, 0.476]],
 "forces": [[742.0, 1022.0, 3314.0], [1280.0, -466.0, 1548.0], [-4045.0, 7370.0, 1753.0], [-612.0, 3449.0, -9615.0], [375.0, -3802.0, 9213.0], [2916.0, 1678.0, -2308.0], [3403.0, 1778.0, -5172.0], [-6352.0, -1462.0, 7171.0], [4847.0, -8174.0, 613.0], [5629.0, 3175.0, -6795.0], [-680.0, -2046.0, -657.0], [-218.0, 727.0, -2937.0], [-52.0, 202.0, 70.0], [3782.0, 293.0, 1638.0], [-1771.0, -5426.0, -1246.0], [2423.0, -1419.0, -2425.0], [-3078.0, -2319.0, 3093.0], [-540.0, 161.0, -434.0], [-617.0, 18.0, 1590.0], [-1989.0, -1809.0, 2658.0], [-117.0, -397.0, -406.0], [-4450.0, 8764.0, -2475.0], [-878.0, -1318.0, 1809.0]]}